Heats of reaction, calculated (gas phase, 298.15 K, from a machine-learned potential, ±0.8 kcal/mol):

reaction	heat of reaction (kcal/mol)	ΔG (kcal/mol)
NC(=O)c1cnc(C(=O)OCCl)nc1 + Cl → COC(=O)c1ncc(C(N)=O)cn1 + ClCl	27.8	26.8
CO + O=C(O)c1ncc(C2CC2)cn1 → COC(=O)c1ncc(C2CC2)cn1 + O	-2.6	-1.6